Calculated conformers of Cc1ccc([C@H]2CC[C@@H](CC#N)CC2)cc1 (isolated molecules, atoms numbered as in the SMILES, hydrogens last, ±0.1 kcal/mol):

conformer,shape,energy above the lowest (kcal/mol)
1,C4-C5-C6-C7 119°; C8-C9-C10-C11 -60°; C5 on C6 equatorial; C10 on C9 axial,0.00
2,C4-C5-C6-C7 118°; C8-C9-C10-C11 64°; C5 on C6 equatorial; C10 on C9 axial,1.16
3,C4-C5-C6-C7 110°; C8-C9-C10-C11 58°,4.65
4,C4-C5-C6-C7 110°; C8-C9-C10-C11 -65°,4.69
5,C4-C5-C6-C7 117°; C8-C9-C10-C11 59°,5.30